## Computed bonds broken and formed (gas phase, 298.15 K, bond dissociation enthalpies in kJ/mol, ±2 kJ/mol)

NCCC(=O)Nc1cccc(C2CC2)c1 + ClCl → NCCC(=O)Nc1cccc(Cl)c1 + ClC1CC1; broken C-C in NCCC(=O)Nc1cccc(C2CC2)c1 466, Cl-Cl in ClCl 242; formed C-Cl in NCCC(=O)Nc1cccc(Cl)c1 405, C-Cl in ClC1CC1 384; ΔH 708 - 789 = -81 kJ/mol

CC=C=CC(C)=O + F → CF + C=C=CC(C)=O; broken C-C in CC=C=CC(C)=O 328, F-H in F 570; formed C-F in CF 461, C-H in C=C=CC(C)=O 370; ΔH 898 - 831 = 67 kJ/mol

Clc1nc(-c2ccccc2)cs1 + OO → Oc1ccccc1 + Oc1csc(Cl)n1; broken C-C in Clc1nc(-c2ccccc2)cs1 510, O-O in OO 210; formed C-O in Oc1ccccc1 466, C-O in Oc1csc(Cl)n1 483; ΔH 720 - 949 = -229 kJ/mol

C=Cc1cnc(F)nc1 + ClCl → C=CCl + Fc1ncc(Cl)cn1; broken C-C in C=Cc1cnc(F)nc1 497, Cl-Cl in ClCl 242; formed C-Cl in C=CCl 396, C-Cl in Fc1ncc(Cl)cn1 407; ΔH 739 - 803 = -64 kJ/mol

CC#CCN + N → NCC#CCN + [H][H]; broken C-H in CC#CCN 380, N-H in N 449; formed C-N in NCC#CCN 307, H-H in [H][H] 435; ΔH 829 - 742 = 87 kJ/mol